## Electron affinities of radicals, computed (isolated molecules, 298.15 K, from a machine-learned potential, ±2 kJ/mol)

radical,anion,electron affinity (kJ/mol)
CCOC(=O)c1cccc(C([O])=O)c1,CCOC(=O)c1cccc(C(=O)[O-])c1,365
[CH2]C(=O)c1cccc(C(=O)OCC)c1,[CH2-]C(=O)c1cccc(C(=O)OCC)c1,216
CCOC(=O)c1cccc(C[NH])c1,CCOC(=O)c1cccc(C[NH-])c1,113
[CH2]C(=O)Oc1cccc(C(=O)OCC)c1,[CH2-]C(=O)Oc1cccc(C(=O)OCC)c1,225